Molecules in contact, calculated (gas phase, best geometry found, against the relaxed molecules far apart, ±0.004 eV)

pair                                                 binding energy (eV)
O=C(O)CC=S with chloromethane (CCl)                  0.255
acetaldehyde (CC=O) with toluene (Cc1ccccc1)         0.216
N=C(N)CBr with acetic acid (CC(=O)O)                 0.719
CC(=O)/C=C/O with ethylene (C=C)                     0.191
F[C@@H]([SiH3])Cl with N-methylacetamide (CNC(C)=O)  0.296
BrC1=CCC1 with hydrogen sulfide (S)                  0.142